Computed positions (Å) and forces (eV/Å, ±0.009), one bond to hydrogen stretched or pressed. Atoms in the order of the SMILES, hydrogens last

molecule,bond,relaxed length (Å),length (Å),"force on H, away from its neighbour (eV/Å)",energy above the relaxed shape (eV)
CS[C@@H](CN)Cc1cccs1,N5–H18,1.013,0.891,7.842,0.415

CS[C@@H](CN)Cc1cccs1:

atom x y z Fx Fy Fz
C1 0.783 3.318 -1.483 -0.007 0.018 -0.011
S2 -0.641 2.603 -0.642 -0.005 0.007 0.012
C3 -0.110 0.868 -0.530 0.034 -0.009 0.011
C4 1.071 0.680 0.415 0.000 -0.162 0.003
N5 0.703 1.035 1.780 2.094 -7.279 -0.345
C6 -1.339 0.053 -0.108 0.003 -0.007 0.006
C7 -1.050 -1.412 -0.029 0.002 -0.013 -0.007
C8 -0.795 -2.164 1.084 -0.012 0.034 -0.001
C9 -0.500 -3.523 0.786 0.012 -0.037 -0.017
C10 -0.530 -3.781 -0.554 -0.011 0.034 0.027
S11 -0.922 -2.375 -1.452 0.008 -0.009 0.006
H12 0.520 4.346 -1.723 0.009 -0.020 0.008
H13 1.668 3.320 -0.852 -0.001 0.002 -0.002
H14 0.988 2.782 -2.407 -0.004 0.003 0.004
H15 0.196 0.561 -1.534 -0.004 -0.001 0.005
H16 1.349 -0.376 0.398 0.008 0.014 -0.024
H17 1.927 1.243 0.026 -0.012 0.012 0.014
H18 0.483 1.898 1.813 -2.073 7.557 0.342
H19 1.488 0.898 2.402 -0.028 -0.137 -0.009
H20 -1.666 0.388 0.876 -0.004 0.004 -0.009
H21 -2.146 0.248 -0.815 -0.011 0.001 0.002
H22 -0.809 -1.740 2.078 0.002 -0.003 0.000
H23 -0.279 -4.272 1.530 -0.003 0.004 -0.006
H24 -0.356 -4.717 -1.057 0.002 -0.010 -0.007